Computed effects of one substituent (isolated molecules, 298.15 K, machine-learned potential, ±1.9 kJ/mol):

**Bond dissociation enthalpy**

substituent,molecule,product,bond dissociation enthalpy (kJ/mol)
4-aminophenyl,N#CC(N)(CC1CC1)c1ccc(N)cc1,N#C[C](N)c1ccc(N)cc1 + [CH2]C1CC1,267.8
isopropyl,CC(C)C(N)(C#N)CC1CC1,CC(C)[C](N)C#N + [CH2]C1CC1,299.3
chloromethyl,N#CC(N)(CCl)CC1CC1,N#C[C](N)CCl + [CH2]C1CC1,299.6
H,N#CC(N)CC1CC1,N#C[CH]N + [CH2]C1CC1,301.7
acetoxy,CC(=O)OC(N)(C#N)CC1CC1,CC(=O)O[C](N)C#N + [CH2]C1CC1,326.0

**Deprotonation enthalpy**

substituent,molecule,product,deprotonation enthalpy (kJ/mol)
carbamoyl,NC(=O)CC(N)CS,[NH-]C(CS)CC(N)=O,1542.3
acetamido,CC(=O)NCC(N)CS,CC(=O)NCC([NH-])CS,1567.5
acetyl,CC(=O)CC(N)CS,CC(=O)CC([NH-])CS,1585.0
formyl,NC(CS)CC=O,[NH-]C(CS)CC=O,1589.7
tert-butyl,CC(C)(C)CC(N)CS,CC(C)(C)CC([NH-])CS,1599.5

**Proton affinity**

substituent,molecule,product,proton affinity (kJ/mol)
cyanomethyl,CCCC(=N)CC#N,CCCC(=[NH2+])CC#N,907.1
H,CCCC=N,CCCC=[NH2+],923.3
chloromethyl,CCCC(=N)CCl,CCCC(=[NH2+])CCl,931.9
allyl,C=CCC(=N)CCC,C=CCC(=[NH2+])CCC,964.2
4-methylphenyl,CCCC(=N)c1ccc(C)cc1,CCCC(=[NH2+])c1ccc(C)cc1,979.9